# Electron affinities of radicals (calculated, gas phase, 298.15 K, machine-learned potential, ±0.6 kcal/mol)

radical,anion,electron affinity (kcal/mol)
N#Cc1ccc(CC(=O)SCC[O])cc1,N#Cc1ccc(CC(=O)SCC[O-])cc1,58.0
N#Cc1ccc([CH]C(=O)SCCO)cc1,N#Cc1ccc([CH-]C(=O)SCCO)cc1,71.7